# Tautomers, calculated (gas phase, 298.15 K, from a machine-learned potential, ±0.6 kcal/mol)

tautomer A: tautomer B | ΔH (A to B) (kcal/mol) | ΔG (A to B) (kcal/mol)
COCOC(=O)C(O)SC: COCOC(O)C(=O)SC | 3.8 | 3.9
COCOC(=O)C(O)SC: COCOC(O)=C(O)SC | 22.8 | 22.9
COCOC(=O)C(O)c1ccccc1: COCOC(O)C(=O)c1ccccc1 | 10.1 | 10.6
COCOC(=O)C(O)c1ccccc1: COCOC(O)=C(O)c1ccccc1 | 23.4 | 23.5
CS(=O)(=O)C(O)C(=O)OCC(N)=O: CS(=O)(=O)C(O)=C(O)OCC(N)=O | 21.9 | 21.3
CS(=O)(=O)C(O)C(=O)OCC(N)=O: CS(=O)(=O)C(O)=C(O)OCC(=N)O | 34.3 | 34.1
CS(=O)(=O)C(O)C(=O)OCC(N)=O: CS(=O)(=O)C(O)C(=O)OCC(=N)O | 14.4 | 14.6
CS(=O)(=O)C(O)C(=O)OCC(N)=O: CS(=O)(=O)C(=O)C(O)OC=C(N)O | 43.8 | 43.3